Calculated conformers (isolated molecules, atoms numbered as in the SMILES, hydrogens last, ±0.1 kcal/mol)

ONc1ccnnc1CC[C@H](Cl)[C@H]1CSC[C@@H]1NO

| conformer | shape | energy above the lowest (kcal/mol) |
| --- | --- | --- |
| 1 | H20-O1-N2-C3 -123°; O1-N2-C3-C4 18°; N7-C8-C9-C10 -96°; C8-C9-C10-C11 65°; C9-C10-C11-Cl12 -166°; hydrogen bond O19-H···N7 1.96 Å | 0.00 |
| 2 | H20-O1-N2-C3 124°; O1-N2-C3-C4 -22°; N7-C8-C9-C10 -92°; C8-C9-C10-C11 163°; C9-C10-C11-Cl12 64°; hydrogen bond O19-H···N7 1.90 Å | 0.36 |
| 3 | H20-O1-N2-C3 -120°; O1-N2-C3-C4 22°; N7-C8-C9-C10 105°; C8-C9-C10-C11 -56°; C9-C10-C11-Cl12 -149° | 2.59 |
| 4 | H20-O1-N2-C3 122°; O1-N2-C3-C4 -20°; N7-C8-C9-C10 -2°; C8-C9-C10-C11 -176°; C9-C10-C11-Cl12 -64° | 5.10 |
| 5 | H20-O1-N2-C3 123°; O1-N2-C3-C4 -21°; N7-C8-C9-C10 0°; C8-C9-C10-C11 -172°; C9-C10-C11-Cl12 -57° | 6.28 |

ONc1ccnnc1CC[C@H](Cl)[C@@H]1CSC[C@@H]1NO

| conformer | shape | energy above the lowest (kcal/mol) |
| --- | --- | --- |
| 1 | H20-O1-N2-C3 123°; O1-N2-C3-C4 -22°; N7-C8-C9-C10 94°; C8-C9-C10-C11 162°; C9-C10-C11-Cl12 -66° | 0.00 |
| 2 | H20-O1-N2-C3 -124°; O1-N2-C3-C4 -136°; N7-C8-C9-C10 -118°; C8-C9-C10-C11 -158°; C9-C10-C11-Cl12 -72° | 0.84 |
| 3 | H20-O1-N2-C3 -123°; O1-N2-C3-C4 18°; N7-C8-C9-C10 -71°; C8-C9-C10-C11 -59°; C9-C10-C11-Cl12 -71° | 1.11 |
| 4 | H20-O1-N2-C3 -122°; O1-N2-C3-C4 13°; N7-C8-C9-C10 -68°; C8-C9-C10-C11 -89°; C9-C10-C11-Cl12 64° | 1.68 |
| 5 | H20-O1-N2-C3 123°; O1-N2-C3-C4 -23°; N7-C8-C9-C10 95°; C8-C9-C10-C11 163°; C9-C10-C11-Cl12 -71° | 2.67 |

CSN[C@H](C(=O)O)c1ccccc1

| conformer | shape | energy above the lowest (kcal/mol) |
| --- | --- | --- |
| 1 | C1-S2-N3-C4 118°; S2-N3-C4-C5 -69°; N3-C4-C5-O6 -26°; C4-C5-O7-H19 176°; N3-C4-C8-C9 -124° | 0.00 |
| 2 | C1-S2-N3-C4 -111°; S2-N3-C4-C5 -60°; N3-C4-C5-O6 -28°; C4-C5-O7-H19 177°; N3-C4-C8-C9 -104° | 0.00 |
| 3 | C1-S2-N3-C4 65°; S2-N3-C4-C5 -82°; N3-C4-C5-O6 -29°; C4-C5-O7-H19 176°; N3-C4-C8-C9 78° | 0.20 |
| 4 | C1-S2-N3-C4 107°; S2-N3-C4-C5 66°; N3-C4-C5-O6 1°; C4-C5-O7-H19 -178°; N3-C4-C8-C9 -83° | 1.11 |
| 5 | C1-S2-N3-C4 -107°; S2-N3-C4-C5 -165°; N3-C4-C5-O6 -143°; C4-C5-O7-H19 178°; N3-C4-C8-C9 61° | 1.92 |

C=C/C=C(\C(=O)c1cccs1)c1ccc(N)cc1

| conformer | shape | energy above the lowest (kcal/mol) |
| --- | --- | --- |
| 1 | C1-C2-C3-C4 179°; C3-C4-C5-O6 55°; C4-C5-C7-C8 6°; C3-C4-C12-C13 32°; C14-C15-N16-H28 -157° | 0.00 |
| 2 | C1-C2-C3-C4 -179°; C3-C4-C5-O6 -59°; C4-C5-C7-C8 -6°; C3-C4-C12-C13 -32°; C14-C15-N16-H28 -26° | 0.09 |
| 3 | C1-C2-C3-C4 -179°; C3-C4-C5-O6 -104°; C4-C5-C7-C8 -2°; C3-C4-C12-C13 -32°; C14-C15-N16-H28 -26° | 0.40 |
| 4 | C1-C2-C3-C4 -179°; C3-C4-C5-O6 -109°; C4-C5-C7-C8 1°; C3-C4-C12-C13 -155°; C14-C15-N16-H28 -27° | 0.74 |
| 5 | C1-C2-C3-C4 -179°; C3-C4-C5-O6 104°; C4-C5-C7-C8 -178°; C3-C4-C12-C13 -148°; C14-C15-N16-H28 -26° | 1.11 |

Cc1c(N)cc(SCn2nnc(Cl)n2)cc1[C@H](S)OC=O

| conformer | shape | energy above the lowest (kcal/mol) |
| --- | --- | --- |
| 1 | C2-C3-N4-H25 -32°; C5-C6-S7-C8 -91°; C6-S7-C8-N9 -58°; S7-C8-N9-N10 106°; C15-C16-C17-S18 92° | 0.00 |
| 2 | C2-C3-N4-H25 161°; C5-C6-S7-C8 75°; C6-S7-C8-N9 57°; S7-C8-N9-N10 -104°; C15-C16-C17-S18 -117° | 2.96 |
| 3 | C2-C3-N4-H25 163°; C5-C6-S7-C8 -80°; C6-S7-C8-N9 -37°; S7-C8-N9-N10 -69°; C15-C16-C17-S18 -109° | 4.67 |
| 4 | C2-C3-N4-H25 -34°; C5-C6-S7-C8 -80°; C6-S7-C8-N9 -61°; S7-C8-N9-N10 -64°; C15-C16-C17-S18 11° | 5.42 |
| 5 | C2-C3-N4-H25 31°; C5-C6-S7-C8 -42°; C6-S7-C8-N9 98°; S7-C8-N9-N10 -98°; C15-C16-C17-S18 -110° | 6.26 |

COC(=O)c1nnn(C)c1CCOC(=O)Oc1ncccc1CN

| conformer | shape | energy above the lowest (kcal/mol) |
| --- | --- | --- |
| 1 | C1-O2-C3-O4 1°; O2-C3-C5-N6 8°; N8-C10-C11-C12 95°; C10-C11-C12-O13 -168°; C11-C12-O13-C14 79° | 0.00 |
| 2 | C1-O2-C3-O4 1°; O2-C3-C5-N6 -171°; N8-C10-C11-C12 -120°; C10-C11-C12-O13 31°; C11-C12-O13-C14 66° | 0.75 |
| 3 | C1-O2-C3-O4 -1°; O2-C3-C5-N6 -9°; N8-C10-C11-C12 -94°; C10-C11-C12-O13 169°; C11-C12-O13-C14 -77° | 1.56 |
| 4 | C1-O2-C3-O4 0°; O2-C3-C5-N6 3°; N8-C10-C11-C12 99°; C10-C11-C12-O13 -177°; C11-C12-O13-C14 177° | 2.27 |
| 5 | C1-O2-C3-O4 1°; O2-C3-C5-N6 5°; N8-C10-C11-C12 95°; C10-C11-C12-O13 -64°; C11-C12-O13-C14 178° | 2.28 |